**Computed tautomers (isolated molecules, 298.15 K, ±0.4 kcal/mol)**

tautomer A: tautomer B | ΔH (A to B) (kcal/mol) | ΔG (A to B) (kcal/mol)
COC=C(O)SC: COCC(=O)SC | -16.5 | -16.0
C=C(O)OCC=NCS: CC(=O)OCC=NCS | -25.7 | -27.0
NC(O)=C1CN=C(O)C1: NC(=O)C1CNC(=O)C1 | -33.5 | -33.5
N=C(O)C1CN=C(O)C1: NC(=O)C1CNC(=O)C1 | -22.8 | -23.4
NC(O)=C1C=C(O)NC1: NC(=O)C1CNC(=O)C1 | -45.7 | -45.9
N=C(O)C1C=C(O)NC1: NC(=O)C1CNC(=O)C1 | -36.1 | -36.9
CC(N=O)C(C)(C)C: CC(=NO)C(C)(C)C | -17.6 | -17.4
OC=C1CCCCC1S: O=CC1CCCCC1S | -7.7 | -7.8
S=CCc1ccncc1: SC=Cc1ccncc1 | -4.0 | -4.2
S=CC=C1C=CNC=C1: SC=Cc1ccncc1 | -10.7 | -11.2
C=C(O)CC(C)C=CO: CC(=O)CC(C)CC=O | -20.2 | -20.6
C=C(O)CC(C)CC=O: CC(=O)CC(C)CC=O | -10.8 | -12.2
CC(=O)CC(C)C=CO: CC(=O)CC(C)CC=O | -8.6 | -9.2
CC(O)=CC(C)CC=O: CC(=O)CC(C)CC=O | -11.5 | -11.5
COC(O)=C(C)C: COC(=O)C(C)C | -27.4 | -26.7